**Reaction thermochemistry, calculated (gas phase, 298.15 K, ±2 kJ/mol)**

{"reaction": "O=S(=O)(C=COO)CCl + Cl → CS(=O)(=O)C=COO + ClCl", "type": "reverse of the chlorination of a saturated carbon", "delta_h_kj_per_mol": 97, "gibbs_energy_of_reaction_kj_per_mol": 96}
{"reaction": "CS(=O)(=O)CC(O)OO → CS(=O)(=O)C=COO + O", "type": "reverse of the addition of water to the C=C bond", "delta_h_kj_per_mol": 72, "gibbs_energy_of_reaction_kj_per_mol": 18}
{"reaction": "CS(=O)(=O)C=CO + CS(C)=O → CS(=O)(=O)C=COO + CSC", "type": "reverse of the oxidation of dimethyl sulfide by the hydroperoxide", "delta_h_kj_per_mol": 219, "gibbs_energy_of_reaction_kj_per_mol": 213}
{"reaction": "CS(=O)(=O)C(Cl)COO → CS(=O)(=O)C=COO + Cl", "type": "reverse of the addition of hydrogen chloride to the C=C bond", "delta_h_kj_per_mol": 40, "gibbs_energy_of_reaction_kj_per_mol": -11}
{"reaction": "CS(=O)(=O)C(Br)C(S)Br → CS(=O)(=O)C=CS + BrBr", "type": "reverse of the addition of bromine to the C=C bond", "delta_h_kj_per_mol": 79, "gibbs_energy_of_reaction_kj_per_mol": 31}
{"reaction": "CS(=O)(=O)CC(O)S → CS(=O)(=O)C=CS + O", "type": "reverse of the addition of water to the C=C bond", "delta_h_kj_per_mol": 51, "gibbs_energy_of_reaction_kj_per_mol": 3}
{"reaction": "O=S(=O)(C=CS)CCl + Cl → CS(=O)(=O)C=CS + ClCl", "type": "reverse of the chlorination of a saturated carbon", "delta_h_kj_per_mol": 96, "gibbs_energy_of_reaction_kj_per_mol": 95}
{"reaction": "CS(=O)(=O)C(Cl)CS → CS(=O)(=O)C=CS + Cl", "type": "reverse of the addition of hydrogen chloride to the C=C bond", "delta_h_kj_per_mol": 49, "gibbs_energy_of_reaction_kj_per_mol": 4}
{"reaction": "CS(=O)(=O)OCC(N)Cl → CS(=O)(=O)OC=CN + Cl", "type": "reverse of the addition of hydrogen chloride to the C=C bond", "delta_h_kj_per_mol": 58, "gibbs_energy_of_reaction_kj_per_mol": 12}
{"reaction": "CS(=O)(=O)OC(Br)CN → CS(=O)(=O)OC=CN + Br", "type": "reverse of the addition of hydrogen bromide to the C=C bond", "delta_h_kj_per_mol": 46, "gibbs_energy_of_reaction_kj_per_mol": 0}
{"reaction": "CS(=O)(=O)OCCN → CS(=O)(=O)OC=CN + [H][H]", "type": "reverse of the hydrogenation of the C=C bond", "delta_h_kj_per_mol": 104, "gibbs_energy_of_reaction_kj_per_mol": 67}
{"reaction": "CS(=O)(=O)OCC(N)Br → CS(=O)(=O)OC=CN + Br", "type": "reverse of the addition of hydrogen bromide to the C=C bond", "delta_h_kj_per_mol": 67, "gibbs_energy_of_reaction_kj_per_mol": 20}
{"reaction": "C=CS(C)=O + O=C=O → CS(=O)C=CC(=O)O", "type": "reverse of the loss of carbon dioxide", "delta_h_kj_per_mol": 24, "gibbs_energy_of_reaction_kj_per_mol": 67}
{"reaction": "CS(=O)CC(O)C(=O)O → CS(=O)C=CC(=O)O + O", "type": "reverse of the addition of water to the C=C bond", "delta_h_kj_per_mol": 59, "gibbs_energy_of_reaction_kj_per_mol": 7}
{"reaction": "C=CS(C)=O + CC(=O)O → CS(=O)C=CC(=O)O + C", "type": "reverse of the exchange of groups with methane", "delta_h_kj_per_mol": -14, "gibbs_energy_of_reaction_kj_per_mol": -4}
{"reaction": "CS(=O)CCC(=O)O → CS(=O)C=CC(=O)O + [H][H]", "type": "reverse of the hydrogenation of the C=C bond", "delta_h_kj_per_mol": 127, "gibbs_energy_of_reaction_kj_per_mol": 86}
{"reaction": "CS(=O)CCC1CC1 → CS(=O)C=CC1CC1 + [H][H]", "type": "reverse of the hydrogenation of the C=C bond", "delta_h_kj_per_mol": 118, "gibbs_energy_of_reaction_kj_per_mol": 80}
{"reaction": "O=S(C=CC1CC1)CCl + Cl → CS(=O)C=CC1CC1 + ClCl", "type": "reverse of the chlorination of a saturated carbon", "delta_h_kj_per_mol": 99, "gibbs_energy_of_reaction_kj_per_mol": 96}
{"reaction": "CS(=O)C(Cl)CC1CC1 → CS(=O)C=CC1CC1 + Cl", "type": "reverse of the addition of hydrogen chloride to the C=C bond", "delta_h_kj_per_mol": 55, "gibbs_energy_of_reaction_kj_per_mol": 8}
{"reaction": "CS(=O)C(Br)CC1CC1 → CS(=O)C=CC1CC1 + Br", "type": "reverse of the addition of hydrogen bromide to the C=C bond", "delta_h_kj_per_mol": 64, "gibbs_energy_of_reaction_kj_per_mol": 17}
{"reaction": "NCC=CS(=O)CCl + Cl → CS(=O)C=CCN + ClCl", "type": "reverse of the chlorination of a saturated carbon", "delta_h_kj_per_mol": 105, "gibbs_energy_of_reaction_kj_per_mol": 103}
{"reaction": "CC=CS(C)=O + CN → CS(=O)C=CCN + C", "type": "reverse of the exchange of groups with methane", "delta_h_kj_per_mol": -19, "gibbs_energy_of_reaction_kj_per_mol": -10}
{"reaction": "CS(=O)CCCN → CS(=O)C=CCN + [H][H]", "type": "reverse of the hydrogenation of the C=C bond", "delta_h_kj_per_mol": 126, "gibbs_energy_of_reaction_kj_per_mol": 88}
{"reaction": "CS(=O)C=CC(N)Cl + Cl → CS(=O)C=CCN + ClCl", "type": "reverse of the chlorination of a saturated carbon", "delta_h_kj_per_mol": 140, "gibbs_energy_of_reaction_kj_per_mol": 138}
{"reaction": "CS(=O)C(Cl)CN → CS(=O)C=CN + Cl", "type": "reverse of the addition of hydrogen chloride to the C=C bond", "delta_h_kj_per_mol": 22, "gibbs_energy_of_reaction_kj_per_mol": -21}
{"reaction": "CS(=O)CC(N)Br → CS(=O)C=CN + Br", "type": "reverse of the addition of hydrogen bromide to the C=C bond", "delta_h_kj_per_mol": 59, "gibbs_energy_of_reaction_kj_per_mol": 14}
{"reaction": "NC=CS(=O)CCl + Cl → CS(=O)C=CN + ClCl", "type": "reverse of the chlorination of a saturated carbon", "delta_h_kj_per_mol": 104, "gibbs_energy_of_reaction_kj_per_mol": 102}
{"reaction": "CS(=O)C(Br)C(N)Br → CS(=O)C=CN + BrBr", "type": "reverse of the addition of bromine to the C=C bond", "delta_h_kj_per_mol": 95, "gibbs_energy_of_reaction_kj_per_mol": 47}
{"reaction": "CS(=O)CC(S)Cl → CS(=O)C=CS + Cl", "type": "reverse of the addition of hydrogen chloride to the C=C bond", "delta_h_kj_per_mol": 49, "gibbs_energy_of_reaction_kj_per_mol": 3}
{"reaction": "CS(=O)C(Br)C(S)Br → CS(=O)C=CS + BrBr", "type": "reverse of the addition of bromine to the C=C bond", "delta_h_kj_per_mol": 96, "gibbs_energy_of_reaction_kj_per_mol": 45}
{"reaction": "CS(=O)C(O)CS → CS(=O)C=CS + O", "type": "reverse of the addition of water to the C=C bond", "delta_h_kj_per_mol": 51, "gibbs_energy_of_reaction_kj_per_mol": 0}
{"reaction": "CS(=O)CCS → CS(=O)C=CS + [H][H]", "type": "reverse of the hydrogenation of the C=C bond", "delta_h_kj_per_mol": 121, "gibbs_energy_of_reaction_kj_per_mol": 84}
{"reaction": "CSC(O)CB(O)O → CSC=CB(O)O + O", "type": "reverse of the addition of water to the C=C bond", "delta_h_kj_per_mol": 46, "gibbs_energy_of_reaction_kj_per_mol": -1}
{"reaction": "CSCCB(O)O → CSC=CB(O)O + [H][H]", "type": "reverse of the hydrogenation of the C=C bond", "delta_h_kj_per_mol": 112, "gibbs_energy_of_reaction_kj_per_mol": 75}
{"reaction": "CSC(Br)C(Br)B(O)O → CSC=CB(O)O + BrBr", "type": "reverse of the addition of bromine to the C=C bond", "delta_h_kj_per_mol": 99, "gibbs_energy_of_reaction_kj_per_mol": 51}
{"reaction": "CS(=O)C=CB(O)O + O → CSC=CB(O)O + OO", "type": "reverse of the oxidation of the sulfur atom with hydrogen peroxide", "delta_h_kj_per_mol": 217, "gibbs_energy_of_reaction_kj_per_mol": 209}
{"reaction": "CC(=O)CC=CS(C)=O + O → CSC=CCC(C)=O + OO", "type": "reverse of the oxidation of the sulfur atom with hydrogen peroxide", "delta_h_kj_per_mol": 210, "gibbs_energy_of_reaction_kj_per_mol": 199}
{"reaction": "COC(C)(O)CC=CSC → CSC=CCC(C)=O + CO", "type": "reverse of the addition of methanol to the carbonyl group", "delta_h_kj_per_mol": 36, "gibbs_energy_of_reaction_kj_per_mol": -21}
{"reaction": "CSC=CCC(C)(O)O → CSC=CCC(C)=O + O", "type": "reverse of the hydration of the carbonyl group", "delta_h_kj_per_mol": 28, "gibbs_energy_of_reaction_kj_per_mol": -23}
{"reaction": "CSC=CCC(=O)CCl + Cl → CSC=CCC(C)=O + ClCl", "type": "reverse of the chlorination of a saturated carbon", "delta_h_kj_per_mol": 104, "gibbs_energy_of_reaction_kj_per_mol": 100}
{"reaction": "CS(=O)C=CCCO + O → CSC=CCCO + OO", "type": "reverse of the oxidation of the sulfur atom with hydrogen peroxide", "delta_h_kj_per_mol": 213, "gibbs_energy_of_reaction_kj_per_mol": 206}
{"reaction": "CSC(O)CCCO → CSC=CCCO + O", "type": "reverse of the addition of water to the C=C bond", "delta_h_kj_per_mol": 50, "gibbs_energy_of_reaction_kj_per_mol": -3}
{"reaction": "CSC1CC=CCC1CCO → CSC=CCCO + C=CC=C", "type": "reverse of the Diels-Alder reaction with 1,3-butadiene", "delta_h_kj_per_mol": 156, "gibbs_energy_of_reaction_kj_per_mol": 92}
{"reaction": "CSCC(O)CCO → CSC=CCCO + O", "type": "reverse of the addition of water to the C=C bond", "delta_h_kj_per_mol": 47, "gibbs_energy_of_reaction_kj_per_mol": 0}
{"reaction": "CSCCCO → CSC=CCO + [H][H]", "type": "reverse of the hydrogenation of the C=C bond", "delta_h_kj_per_mol": 124, "gibbs_energy_of_reaction_kj_per_mol": 83}
{"reaction": "CS(=O)C=CCO + O → CSC=CCO + OO", "type": "reverse of the oxidation of the sulfur atom with hydrogen peroxide", "delta_h_kj_per_mol": 215, "gibbs_energy_of_reaction_kj_per_mol": 207}
{"reaction": "CSCC(Cl)CO → CSC=CCO + Cl", "type": "reverse of the addition of hydrogen chloride to the C=C bond", "delta_h_kj_per_mol": 70, "gibbs_energy_of_reaction_kj_per_mol": 21}
{"reaction": "CSCC(Br)CO → CSC=CCO + Br", "type": "reverse of the addition of hydrogen bromide to the C=C bond", "delta_h_kj_per_mol": 79, "gibbs_energy_of_reaction_kj_per_mol": 30}